Calculated bond dissociation enthalpy by substituent (gas phase, 298.15 K, from a machine-learned potential, ±1.9 kJ/mol)

substituent	molecule	product	bond dissociation enthalpy (kJ/mol)
cyano	CC(=O)CC(=O)C#N	CC(=O)[CH]C(=O)C#N + [H]	380.9
hydroxy	CC(=O)CC(=O)O	CC(=O)[CH]C(=O)O + [H]	381.5
methylthio	CSC(=O)CC(C)=O	CSC(=O)[CH]C(C)=O + [H]	382.3
cyclopropyl	CC(=O)CC(=O)C1CC1	CC(=O)[CH]C(=O)C1CC1 + [H]	382.7
carboxymethyl	CC(=O)CC(=O)CC(=O)O	CC(=O)[CH]C(=O)CC(=O)O + [H]	383.0
difluoromethyl	CC(=O)CC(=O)C(F)F	CC(=O)[CH]C(=O)C(F)F + [H]	383.0
mercapto	CC(=O)CC(=O)S	CC(=O)[CH]C(=O)S + [H]	383.6
methyl	acetylacetone (CC(=O)CC(C)=O)	CC(=O)[CH]C(C)=O + [H]	384.3
bromo	CC(=O)CC(=O)Br	CC(=O)[CH]C(=O)Br + [H]	384.6
chloro	CC(=O)CC(=O)Cl	CC(=O)[CH]C(=O)Cl + [H]	384.8
carboxy	CC(=O)CC(=O)C(=O)O	CC(=O)[CH]C(=O)C(=O)O + [H]	385.1
trimethylsilyl	CC(=O)CC(=O)[Si](C)(C)C	CC(=O)[CH]C(=O)[Si](C)(C)C + [H]	385.1
benzyl	CC(=O)CC(=O)Cc1ccccc1	CC(=O)[CH]C(=O)Cc1ccccc1 + [H]	385.3
nitro	CC(=O)CC(=O)[N+](=O)[O-]	CC(=O)[CH]C(=O)[N+](=O)[O-] + [H]	390.4
dimethylamino	CC(=O)CC(=O)N(C)C	CC(=O)[CH]C(=O)N(C)C + [H]	392.3
4-(trifluoromethyl)phenyl	CC(=O)CC(=O)c1ccc(C(F)(F)F)cc1	CC(=O)[CH]C(=O)c1ccc(C(F)(F)F)cc1 + [H]	397.1